## Isomers (computed, gas phase, 298.15 K)

### C13H15N5OS (±0.3 kcal/mol)

isomer	relative enthalpy (kcal/mol)
CN(C)c1ccnc(NC(=O)C/C=C/c2cnns2)c1	0.0
CN(C)c1ccnc(NC(=O)C/C=C\c2cnns2)c1	1.1

### C8H11NO2 (±0.2 kcal/mol)

isomer	relative enthalpy (kcal/mol)
C=C[C@H]1CCC=C[C@@H]1[N+](=O)[O-]	0.0
C=C[C@H]1CCC=C[C@H]1[N+](=O)[O-]	1.0

### C8H18N4O (±0.2 kcal/mol)

isomer	relative enthalpy (kcal/mol)
CN[C@H]1CC[C@H](NO)[C@H]2CNN[C@@H]21	0.0
CN[C@H]1CC[C@H](NO)[C@@H]2CNN[C@@H]21	0.2
CN[C@H]1CC[C@@H](NO)[C@H]2CNN[C@H]21	1.1
CN[C@H]1CC[C@H](NO)[C@@H]2CNN[C@H]21	5.0

### C9H18F2N2O (±0.6 kcal/mol)

isomer	relative enthalpy (kcal/mol)
NCC1(CN)CCCCO[C@H]1C(F)F	0.0
CC(C)(C)ON[C@H]1CCN[C@@H]1C(F)F	22.8

### C13H23F2N3O2 (±0.3 kcal/mol)

isomer	relative enthalpy (kcal/mol)
N[C@H]1CC[C@H](C(F)F)NC[C@@H]1O[C@@H]1C[C@H]2CCO[C@H]2N1	0.0
N[C@H]1CC[C@H](C(F)F)NC[C@H]1O[C@@H]1C[C@@H]2CCO[C@@H]2N1	2.3
N[C@H]1CC[C@H](C(F)F)NC[C@@H]1O[C@@H]1C[C@@H]2CCO[C@H]2N1	17.0
N[C@H]1CC[C@@H](C(F)F)NC[C@H]1O[C@H]1C[C@H]2CCO[C@@H]2N1	18.7

### C18H23NO3S (±1 kcal/mol)

isomer	relative enthalpy (kcal/mol)
O=C(O)O/N=C\[C@H]1CC[C@]2(SCc3ccccc3)CCCC[C@H]12	0.0
CCc1cc(O[C@]23CC[C@H]2SCO3)ccc1NC(=O)C1CCC1	18.2
CS[C@H]1C[C@H](N(C)c2cc(C(C)=O)ccc2C=O)[C@H]2CO[C@H]2C1	24.3
O=S(=O)([C@H]1Cc2ccccc21)[C@H]1CC[C@H]2CN[C@]23CCCO[C@H]13	35.0